**Bonds broken and formed (computed, isolated molecules, 298.15 K, bond dissociation enthalpies in kJ/mol, ±2 kJ/mol)**

CCCc1cccc(NC(C)=O)c1 + O (water) → CCCO (1-propanol) + CC(=O)Nc1ccccc1 (acetamidobenzene)
Broken: C-C in CCCc1cccc(NC(C)=O)c1 430.7, O-H in O (water) 496.4
Formed: C-O in CCCO (1-propanol) 393.4, C-H in CC(=O)Nc1ccccc1 (acetamidobenzene) 470.9
ΔH = 927.1 - 864.3 = 62.8 kJ/mol

CC(C)(C)C1CCCC([N+](=O)[O-])O1 + O (water) → O=[N+]([O-])C1CCCC(O)O1 + CC(C)C (isobutane)
Broken: C-C in CC(C)(C)C1CCCC([N+](=O)[O-])O1 361.3, O-H in O (water) 496.4
Formed: C-O in O=[N+]([O-])C1CCCC(O)O1 420.1, C-H in CC(C)C (isobutane) 404.9
ΔH = 857.7 - 825.0 = 32.7 kJ/mol